**Proton affinities (calculated, isolated molecules, 298.15 K, ±0.5 kcal/mol)**

CC(=O)NCC(C)(C)C1CC1:

ion formed	atom	proton affinity (kcal/mol)
CC(=[OH+])NCC(C)(C)C1CC1	O	219.7

CCOc1conn1:

ion formed	atom	proton affinity (kcal/mol)
CCOc1con[nH+]1	N	197.6
CCOc1co[nH+]n1	N	191.4
CC[OH+]c1conn1	O	174.0

CSc1cc(N)nc(OC(C)=O)n1:

ion formed	atom	proton affinity (kcal/mol)
CSc1cc(N)nc(OC(C)=O)[nH+]1	N	230.9
CSc1cc(N)[nH+]c(OC(C)=O)n1	N	227.1
CSc1cc([NH3+])nc(OC(C)=O)n1	N	202.0
C[SH+]c1cc(N)nc(OC(C)=O)n1	S	198.3

O=C(O)CC=Cc1cccc(CO)c1:

ion formed	atom	proton affinity (kcal/mol)
O=C(O)CC=Cc1cccc(C[OH2+])c1	O	210.8
OCc1cccc(C=CCC(O)=[OH+])c1	O	210.6

CC(=O)NC1CCN(C(C)=O)C1:

ion formed	atom	proton affinity (kcal/mol)
CC(=O)NC1CCN(C(C)=[OH+])C1	O	226.6
CC(=O)N1CCC(NC(C)=[OH+])C1	O	219.3